## Effects of one substituent, computed (isolated molecules, 298.15 K, ±0.5 kcal/mol)

### Bond dissociation enthalpy

| substituent | molecule | product | bond dissociation enthalpy (kcal/mol) |
| --- | --- | --- | --- |
| 4-methylphenyl | COC(CF)(Cc1ccc(C)cc1)OC | CO[C](CF)OC + [CH2]c1ccc(C)cc1 | 75.2 |
| fluoromethyl | COC(CF)(CCF)OC | CO[C](CF)OC + [CH2]CF | 86.9 |
| H | COC(C)(CF)OC | CO[C](CF)OC + [CH3] | 88.2 |
| carboxy | COC(CF)(CC(=O)O)OC | CO[C](CF)OC + [CH2]C(=O)O | 81.0 |
| methylsulfonyl | COC(CF)(CS(C)(=O)=O)OC | CO[C](CF)OC + [CH2]S(C)(=O)=O | 87.6 |
| fluoro | COC(CF)(CF)OC | CO[C](CF)OC + [CH2]F | 85.9 |

| substituent | molecule | product | bond dissociation enthalpy (kcal/mol) |
| --- | --- | --- | --- |
| ethynyl | C#CCCCO | C#CC[CH2] + [CH2]O | 87.9 |
| propargyl | C#CCCCCO | C#CCC[CH2] + [CH2]O | 86.8 |
| carboxy | O=C(O)CCCO | [CH2]CC(=O)O + [CH2]O | 87.7 |
| 2-thienyl | OCCCc1cccs1 | [CH2]O + [CH2]Cc1cccs1 | 87.6 |
| 4-aminophenyl | Nc1ccc(CCCO)cc1 | [CH2]Cc1ccc(N)cc1 + [CH2]O | 87.4 |
| 4-nitrophenyl | O=[N+]([O-])c1ccc(CCCO)cc1 | [CH2]Cc1ccc([N+](=O)[O-])cc1 + [CH2]O | 87.8 |
| 4-cyanophenyl | N#Cc1ccc(CCCO)cc1 | [CH2]Cc1ccc(C#N)cc1 + [CH2]O | 87.7 |
| acetyl | CC(=O)CCCO | [CH2]CC(C)=O + [CH2]O | 88.0 |
| allyl | C=CCCCCO | [CH2]CCC=C + [CH2]O | 86.4 |
| carbamoyl | NC(=O)CCCO | [CH2]CC(N)=O + [CH2]O | 88.6 |
| carboxymethyl | O=C(O)CCCCO | [CH2]CCC(=O)O + [CH2]O | 88.4 |
| benzyl | OCCCCc1ccccc1 | [CH2]O + [CH2]CCc1ccccc1 | 86.5 |

### Deprotonation enthalpy

| substituent | molecule | product | deprotonation enthalpy (kcal/mol) |
| --- | --- | --- | --- |
| cyclopropyl | O=C(O)C(NC1CC1)C(F)F | O=C([O-])C(NC1CC1)C(F)F | 332.2 |
| dimethylphosphino | CP(C)NC(C(=O)O)C(F)F | CP(C)NC(C(=O)[O-])C(F)F | 329.6 |
| isopropyl | CC(C)NC(C(=O)O)C(F)F | CC(C)NC(C(=O)[O-])C(F)F | 333.1 |
| dimethylamino | CN(C)NC(C(=O)O)C(F)F | CN(C)NC(C(=O)[O-])C(F)F | 331.0 |
| bromo | O=C(O)C(NBr)C(F)F | O=C([O-])C(NBr)C(F)F | 322.6 |
| H | NC(C(=O)O)C(F)F | NC(C(=O)[O-])C(F)F | 332.7 |
| dihydroxyboryl | O=C(O)C(NB(O)O)C(F)F | O=C([O-])C(NB(O)O)C(F)F | 322.6 |
| trimethylsilyl | C[Si](C)(C)NC(C(=O)O)C(F)F | C[Si](C)(C)NC(C(=O)[O-])C(F)F | 330.7 |
| fluoro | O=C(O)C(NF)C(F)F | O=C([O-])C(NF)C(F)F | 322.6 |